**Bonds broken and formed, computed (isolated molecules, 298.15 K, bond dissociation enthalpies in kJ/mol, machine-learned potential, ±2 kJ/mol)**

C=Cc1ccnc(C)n1 + methane (C) -> ethane (CC) + C=Cc1ccncn1: ΔH 35.5 kJ/mol
  broken: C-C in C=Cc1ccnc(C)n1 428.0, C-H in methane (C) 438.0
  formed: C-C in ethane (CC) 376.5, C-H in C=Cc1ccncn1 454.0